Conformers (computed, isolated molecules, atoms numbered as in the SMILES, hydrogens last, from a machine-learned potential, ±0.1 kcal/mol)

**O[C@@H](CBr)[C@H](O)Oc1ccccc1**

conformer: shape, ΔE (kcal/mol)
1: H14-O1-C2-C3 -68°; O1-C2-C3-Br4 -175°; O1-C2-C5-O6 59°; C2-C5-O6-H19 -42°; C2-C5-O7-C8 -165°; hydrogen bond O6-H···O1 2.27 Å, 0.00
2: H14-O1-C2-C3 52°; O1-C2-C3-Br4 -60°; O1-C2-C5-O6 -56°; C2-C5-O6-H19 44°; C2-C5-O7-C8 -159°; hydrogen bond O6-H···O1 2.16 Å, 1.82
3: H14-O1-C2-C3 -54°; O1-C2-C3-Br4 47°; O1-C2-C5-O6 56°; C2-C5-O6-H19 -46°; C2-C5-O7-C8 -164°; hydrogen bond O6-H···O1 2.26 Å, 2.27
4: H14-O1-C2-C3 82°; O1-C2-C3-Br4 -178°; O1-C2-C5-O6 52°; C2-C5-O6-H19 -47°; C2-C5-O7-C8 -164°; hydrogen bond O6-H···O1 2.16 Å, 2.36
5: H14-O1-C2-C3 -173°; O1-C2-C3-Br4 -70°; O1-C2-C5-O6 179°; C2-C5-O6-H19 -63°; C2-C5-O7-C8 -162°, 2.88

**C=CC\C=C/C=C/C=C\CC=C**

1: C1-C2-C3-C4 115°; C2-C3-C4-C5 112°; C4-C5-C6-C7 179°; C6-C7-C8-C9 179°; C8-C9-C10-C11 113°, 0.00
2: C1-C2-C3-C4 -115°; C2-C3-C4-C5 -113°; C4-C5-C6-C7 179°; C6-C7-C8-C9 178°; C8-C9-C10-C11 116°, 0.01
3: C1-C2-C3-C4 -10°; C2-C3-C4-C5 108°; C4-C5-C6-C7 179°; C6-C7-C8-C9 179°; C8-C9-C10-C11 -113°, 0.03
4: C1-C2-C3-C4 -13°; C2-C3-C4-C5 103°; C4-C5-C6-C7 179°; C6-C7-C8-C9 -179°; C8-C9-C10-C11 -103°, 0.04
5: C1-C2-C3-C4 115°; C2-C3-C4-C5 112°; C4-C5-C6-C7 178°; C6-C7-C8-C9 177°; C8-C9-C10-C11 110°, 0.06

**O=C=C(CCC(=O)O)c1ccc(F)cc1**

1: C2-C3-C4-C5 -104°; C3-C4-C5-C6 70°; C4-C5-C6-O7 14°; C5-C6-O8-H20 -179°; C2-C3-C9-C10 -175°, 0.00
2: C2-C3-C4-C5 -112°; C3-C4-C5-C6 -174°; C4-C5-C6-O7 7°; C5-C6-O8-H20 -179°; C2-C3-C9-C10 -165°, 0.81
3: C2-C3-C4-C5 -114°; C3-C4-C5-C6 -178°; C4-C5-C6-O7 -5°; C5-C6-O8-H20 179°; C2-C3-C9-C10 -162°, 0.87
4: C2-C3-C4-C5 -109°; C3-C4-C5-C6 58°; C4-C5-C6-O7 -133°; C5-C6-O8-H20 180°; C2-C3-C9-C10 -165°, 1.25

**CC(=O)O[C@H](CS(C)(=O)=O)OC(F)(F)F**

1: C1-C2-O4-C5 174°; C2-O4-C5-C6 -110°; O4-C5-C6-S7 63°; C5-C6-S7-C8 61°; O4-C5-O11-C12 -90°, 0.00
2: C1-C2-O4-C5 174°; C2-O4-C5-C6 -74°; O4-C5-C6-S7 -37°; C5-C6-S7-C8 -50°; O4-C5-O11-C12 -91°, 1.23
3: C1-C2-O4-C5 -176°; C2-O4-C5-C6 -93°; O4-C5-C6-S7 175°; C5-C6-S7-C8 80°; O4-C5-O11-C12 -90°, 1.42
4: C1-C2-O4-C5 -179°; C2-O4-C5-C6 -161°; O4-C5-C6-S7 67°; C5-C6-S7-C8 -85°; O4-C5-O11-C12 -144°, 1.84
5: C1-C2-O4-C5 172°; C2-O4-C5-C6 -128°; O4-C5-C6-S7 73°; C5-C6-S7-C8 -180°; O4-C5-O11-C12 -85°, 2.07

**N/C=C\c1cccc(-c2ccc(F)cc2)c1**

1: H17-N1-C2-C3 155°; C2-C3-C4-C5 -149°; C7-C8-C9-C10 -140°, 0.00
2: H17-N1-C2-C3 -155°; C2-C3-C4-C5 -33°; C7-C8-C9-C10 -39°, 0.13
3: H17-N1-C2-C3 -23°; C2-C3-C4-C5 -33°; C7-C8-C9-C10 39°, 0.14
4: H17-N1-C2-C3 -154°; C2-C3-C4-C5 147°; C7-C8-C9-C10 -145°, 0.14

**CC(C)(C)[C@H](CCO)C(C)(C)[C@H]1CN[C@@H](S(N)(=O)=O)[C@@H](C(F)F)C1**

1: C1-C2-C5-C6 74°; C2-C5-C6-C7 102°; C5-C6-C7-O8 148°; C6-C7-O8-H39 69°; C2-C5-C9-C10 -40°; C9 on C12 equatorial; S16 on C15 axial; C21 on C20 equatorial; hydrogen bond N17-H···O8 2.12 Å, 0.00
2: C1-C2-C5-C6 52°; C2-C5-C6-C7 121°; C5-C6-C7-O8 179°; C6-C7-O8-H39 58°; C2-C5-C9-C10 57°; C9 on C12 equatorial; S16 on C15 axial; C21 on C20 equatorial, 2.16
3: C1-C2-C5-C6 55°; C2-C5-C6-C7 114°; C5-C6-C7-O8 -176°; C6-C7-O8-H39 -178°; C2-C5-C9-C10 -179°; C9 on C12 equatorial; S16 on C15 axial; C21 on C20 equatorial, 2.52
4: C1-C2-C5-C6 29°; C2-C5-C6-C7 71°; C5-C6-C7-O8 167°; C6-C7-O8-H39 174°; C2-C5-C9-C10 -161°; C9 on C12 equatorial; S16 on C15 axial; C21 on C20 equatorial, 3.33
5: C1-C2-C5-C6 51°; C2-C5-C6-C7 128°; C5-C6-C7-O8 179°; C6-C7-O8-H39 60°; C2-C5-C9-C10 52°; hydrogen bond N14-H···O18 2.24 Å, 3.50